**Computed bond lengths and angles (isolated molecules, atoms numbered as in the SMILES, hydrogens last)**

CS(=O)(=O)[C@H]1N[C@@H]1c1ccccc1

| bond | length (Å) |
| --- | --- |
| C1-S2 | 1.764 |
| S2=O3 | 1.431 |
| S2=O4 | 1.437 |
| S2-C5 | 1.762 |
| C5-N6 | 1.458 |
| N6-C7 | 1.467 |
| C7-C8 | 1.485 |
| C8:C9 | 1.393 |
| C9:C10 | 1.390 |
| C10:C11 | 1.391 |
| C11:C12 | 1.391 |
| C12:C13 | 1.390 |
| C7-C5 | 1.487 |
| C13:C8 | 1.393 |
| C1-H14 | 1.086 |
| C1-H15 | 1.087 |
| C1-H16 | 1.086 |
| C5-H17 | 1.082 |
| N6-H18 | 1.017 |
| C7-H19 | 1.083 |
| C9-H20 | 1.082 |
| C10-H21 | 1.081 |
| C11-H22 | 1.081 |
| C12-H23 | 1.081 |
| C13-H24 | 1.081 |

| angle | value (degrees) |
| --- | --- |
| C1-S2-O3 | 108.3 |
| C1-S2-O4 | 108.0 |
| C1-S2-C5 | 103.3 |
| O3-S2-O4 | 120.6 |
| O3-S2-C5 | 108.6 |
| O4-S2-C5 | 106.7 |
| S2-C5-N6 | 118.5 |
| S2-C5-C7 | 116.1 |
| N6-C5-C7 | 59.8 |
| C5-N6-C7 | 61.1 |
| N6-C7-C8 | 118.1 |
| N6-C7-C5 | 59.1 |
| C8-C7-C5 | 120.3 |
| C7-C8-C9 | 119.2 |

CP(C)c1nc(OCS(C)(=O)=O)nc2sc(OC(=O)O)nc12

| bond | length (Å) |
| --- | --- |
| C1-P2 | 1.838 |
| P2-C3 | 1.831 |
| P2-C4 | 1.830 |
| C4:N5 | 1.337 |
| N5:C6 | 1.328 |
| C6-O7 | 1.358 |
| O7-C8 | 1.406 |
| C8-S9 | 1.795 |
| S9-C10 | 1.764 |
| S9=O11 | 1.433 |
| S9=O12 | 1.433 |
| C6:N13 | 1.324 |
| N13:C14 | 1.327 |
| C14:S15 | 1.737 |
| S15:C16 | 1.744 |
| C16-O17 | 1.363 |
| O17-C18 | 1.361 |
| C18=O19 | 1.191 |
| C18-O20 | 1.330 |
| C16:N21 | 1.279 |
| N21:C22 | 1.384 |
| C22:C4 | 1.399 |
| C22:C14 | 1.400 |
| C1-H23 | 1.090 |
| C1-H24 | 1.090 |
| C1-H25 | 1.087 |
| C3-H26 | 1.089 |
| C3-H27 | 1.090 |
| C3-H28 | 1.087 |
| C8-H29 | 1.088 |
| C8-H30 | 1.087 |
| C10-H31 | 1.087 |
| C10-H32 | 1.086 |
| C10-H33 | 1.087 |
| O20-H34 | 0.963 |

| angle | value (degrees) |
| --- | --- |
| C1-P2-C3 | 100.3 |
| C1-P2-C4 | 99.0 |
| C3-P2-C4 | 98.9 |
| P2-C4-N5 | 119.0 |
| P2-C4-C22 | 122.4 |
| N5-C4-C22 | 118.5 |
| C4-N5-C6 | 118.4 |
| N5-C6-O7 | 118.1 |
| N5-C6-N13 | 128.9 |
| O7-C6-N13 | 113.0 |
| C6-O7-C8 | 117.5 |
| O7-C8-S9 | 110.6 |
| C8-S9-C10 | 102.9 |
| C8-S9-O11 | 106.2 |

CO/C(CC(F)(F)F)=N\CC(C)=O

| bond | length (Å) |
| --- | --- |
| C1-O2 | 1.428 |
| O2-C3 | 1.356 |
| C3-C4 | 1.504 |
| C4-C5 | 1.510 |
| C5-F6 | 1.339 |
| C5-F7 | 1.332 |
| C5-F8 | 1.340 |
| C3=N9 | 1.266 |
| N9-C10 | 1.443 |
| C10-C11 | 1.524 |
| C11-C12 | 1.506 |
| C11=O13 | 1.209 |
| C1-H14 | 1.088 |
| C1-H15 | 1.084 |
| C1-H16 | 1.089 |
| C4-H17 | 1.088 |
| C4-H18 | 1.085 |
| C10-H19 | 1.095 |
| C10-H20 | 1.090 |
| C12-H21 | 1.085 |
| C12-H22 | 1.090 |
| C12-H23 | 1.091 |

| angle | value (degrees) |
| --- | --- |
| C1-O2-C3 | 117.8 |
| O2-C3-C4 | 119.1 |
| O2-C3-N9 | 121.9 |
| C4-C3-N9 | 118.9 |
| C3-C4-C5 | 113.6 |
| C4-C5-F6 | 110.2 |
| C4-C5-F7 | 112.1 |
| C4-C5-F8 | 112.6 |
| F6-C5-F7 | 107.5 |
| F6-C5-F8 | 107.0 |
| F7-C5-F8 | 107.2 |
| C3-N9-C10 | 116.3 |
| N9-C10-C11 | 112.8 |
| C10-C11-C12 | 115.1 |

NN[C@H]1SCN[C@]2(CCO)CCCC[C@H]12

| bond | length (Å) |
| --- | --- |
| N1-N2 | 1.427 |
| N2-C3 | 1.445 |
| C3-S4 | 1.837 |
| S4-C5 | 1.816 |
| C5-N6 | 1.441 |
| N6-C7 | 1.480 |
| C7-C8 | 1.541 |
| C8-C9 | 1.523 |
| C9-O10 | 1.414 |
| C7-C11 | 1.533 |
| C11-C12 | 1.526 |
| C12-C13 | 1.524 |
| C13-C14 | 1.526 |
| C14-C15 | 1.541 |
| C15-C3 | 1.535 |
| C15-C7 | 1.558 |
| N1-H16 | 1.009 |
| N1-H17 | 1.015 |
| N2-H18 | 1.016 |
| C3-H19 | 1.088 |
| C5-H20 | 1.088 |
| C5-H21 | 1.087 |
| N6-H22 | 1.015 |
| C8-H23 | 1.095 |
| C8-H24 | 1.088 |
| C9-H25 | 1.090 |
| C9-H26 | 1.096 |
| O10-H27 | 0.968 |
| C11-H28 | 1.090 |
| C11-H29 | 1.092 |
| C12-H30 | 1.091 |
| C12-H31 | 1.093 |
| C13-H32 | 1.093 |
| C13-H33 | 1.091 |
| C14-H34 | 1.088 |
| C14-H35 | 1.091 |
| C15-H36 | 1.097 |

| angle | value (degrees) |
| --- | --- |
| N1-N2-C3 | 110.7 |
| N2-C3-S4 | 108.8 |
| N2-C3-C15 | 110.1 |
| S4-C3-C15 | 112.3 |
| C3-S4-C5 | 97.4 |
| S4-C5-N6 | 113.5 |
| C5-N6-C7 | 116.7 |
| N6-C7-C8 | 104.5 |
| N6-C7-C11 | 108.7 |
| N6-C7-C15 | 113.7 |
| C8-C7-C11 | 111.4 |
| C8-C7-C15 | 108.8 |
| C11-C7-C15 | 109.7 |
| C7-C8-C9 | 116.0 |

C=CNC(=O)NC(=O)O

| bond | length (Å) |
| --- | --- |
| C1=C2 | 1.332 |
| C2-N3 | 1.395 |
| N3-C4 | 1.353 |
| C4=O5 | 1.211 |
| C4-N6 | 1.410 |
| N6-C7 | 1.362 |
| C7=O8 | 1.210 |
| C7-O9 | 1.344 |
| C1-H10 | 1.081 |
| C1-H11 | 1.077 |
| C2-H12 | 1.079 |
| N3-H13 | 1.011 |
| N6-H14 | 1.006 |
| O9-H15 | 0.964 |

| angle | value (degrees) |
| --- | --- |
| C1-C2-N3 | 123.2 |
| C2-N3-C4 | 121.3 |
| N3-C4-O5 | 126.0 |
| N3-C4-N6 | 115.2 |
| O5-C4-N6 | 118.8 |
| C4-N6-C7 | 128.5 |
| N6-C7-O8 | 126.5 |
| N6-C7-O9 | 110.0 |
| O8-C7-O9 | 123.4 |

O=C(N[C@H]1CC[C@H]2S[C@@H](CCO)C[C@@H]21)c1nc[nH]n1

| bond | length (Å) |
| --- | --- |
| O1=C2 | 1.217 |
| C2-N3 | 1.352 |
| N3-C4 | 1.444 |
| C4-C5 | 1.552 |
| C5-C6 | 1.558 |
| C6-C7 | 1.522 |
| C7-S8 | 1.808 |
| S8-C9 | 1.863 |
| C9-C10 | 1.527 |
| C10-C11 | 1.525 |
| C11-O12 | 1.416 |
| C9-C13 | 1.542 |
| C13-C14 | 1.512 |
| C2-C15 | 1.493 |
| C15:N16 | 1.366 |
| N16:C17 | 1.315 |
| C17:N18 | 1.344 |
| N18:N19 | 1.346 |
| C14-C4 | 1.523 |
| N19:C15 | 1.321 |
| C14-C7 | 1.514 |
| N3-H20 | 1.007 |
| C4-H21 | 1.091 |
| C5-H22 | 1.091 |
| C5-H23 | 1.088 |
| C6-H24 | 1.087 |
| C6-H25 | 1.090 |
| C7-H26 | 1.094 |
| C9-H27 | 1.089 |
| C10-H28 | 1.094 |
| C10-H29 | 1.092 |
| C11-H30 | 1.097 |
| C11-H31 | 1.088 |
| O12-H32 | 0.964 |
| C13-H33 | 1.091 |
| C13-H34 | 1.090 |
| C14-H35 | 1.097 |
| C17-H36 | 1.076 |
| N18-H37 | 1.004 |

| angle | value (degrees) |
| --- | --- |
| O1-C2-N3 | 124.4 |
| O1-C2-C15 | 122.9 |
| N3-C2-C15 | 112.7 |
| C2-N3-C4 | 121.2 |
| N3-C4-C5 | 112.1 |
| N3-C4-C14 | 115.4 |
| C5-C4-C14 | 102.4 |
| C4-C5-C6 | 106.5 |
| C5-C6-C7 | 102.1 |
| C6-C7-S8 | 123.2 |
| C6-C7-C14 | 102.8 |
| S8-C7-C14 | 104.8 |
| C7-S8-C9 | 93.0 |
| S8-C9-C10 | 113.0 |